Distorted molecules, calculated positions (Å) and forces (eV/Å, ±0.009). Atoms in the order of the SMILES, hydrogens last

**COC/C=C(/O)CCN**

Energy above the relaxed shape: 2.01 eV

atom x y z Fx Fy Fz
C1 -0.88 2.16 -0.66 -1.77 9.10 1.36
O2 -0.34 2.33 -1.88 0.68 -2.19 -0.82
C3 -0.03 0.97 -2.17 0.81 -0.69 -1.64
C4 1.08 0.43 -1.33 0.10 -0.03 -0.06
C5 0.98 -0.49 -0.35 0.00 -0.06 0.00
O6 2.10 -0.88 0.30 -0.02 0.03 -0.04
C7 -0.29 -1.16 0.10 -0.02 -0.02 -0.04
C8 -0.49 -1.09 1.61 0.00 -0.02 0.02
N9 0.51 -1.93 2.28 0.00 0.01 -0.01
H10 -1.89 1.93 -0.57 -1.69 -1.61 -0.18
H11 -1.14 3.54 -0.48 0.32 -3.19 0.17
H12 -0.29 2.13 0.19 1.45 -1.19 1.35
H13 0.26 0.97 -3.22 0.07 -0.20 -0.08
H14 -0.94 0.36 -2.07 0.05 0.05 -0.06
H15 2.07 0.82 -1.52 -0.01 0.00 -0.01
H16 1.83 -1.37 1.10 -0.01 -0.01 0.00
H17 -0.27 -2.21 -0.21 0.01 0.03 0.00
H18 -1.15 -0.70 -0.39 0.02 -0.02 0.02
H19 -0.35 -0.07 1.95 0.00 0.00 0.01
H20 -1.52 -1.39 1.85 0.00 0.01 0.00
H21 0.29 -2.91 2.15 0.00 0.01 0.01
H22 0.52 -1.76 3.28 0.00 0.00 -0.01

Bond to hydrogen, length, relaxed length, force on H away from its neighbour:
C1–H10 1.04 1.10 1.98
C1–H11 1.42 1.09 -3.15
C1–H12 1.04 1.10 1.97
C3–H13 1.09 1.09 0.10
C3–H14 1.10 1.10 -0.07
C4–H15 1.08 1.08 -0.01
O6–H16 0.98 0.98 0.01
C7–H17 1.09 1.09 -0.03
C7–H18 1.09 1.09 -0.03
C8–H19 1.08 1.08 0.00
C8–H20 1.10 1.10 0.00
N9–H21 1.01 1.01 -0.01
N9–H22 1.01 1.01 -0.01

**CCC/C=C/CN=[N+]=[N-]**

Energy above the relaxed shape: 2.72 eV

atom x y z Fx Fy Fz
C1 0.03 0.16 -2.20 5.18 5.58 -2.28
C2 1.42 -0.41 -1.82 -3.29 4.08 7.76
C3 1.15 -1.16 -0.41 0.57 -4.10 -3.33
C4 0.64 -0.41 0.67 -1.30 0.78 1.11
C5 -0.50 -0.54 1.33 -2.02 -2.86 -1.21
C6 -0.88 0.26 2.46 -1.08 3.48 0.45
N7 -2.16 1.24 2.14 3.01 -1.54 -0.95
N8 -1.74 1.87 1.12 -2.43 0.76 1.32
N9 -1.72 2.66 0.30 0.81 -0.40 -0.38
H10 -0.68 -0.50 -2.46 -2.25 -2.42 -0.62
H11 -0.30 0.93 -1.45 0.14 -0.91 -0.86
H12 0.36 0.80 -3.28 -1.58 -1.53 2.90
H13 2.23 0.33 -1.55 -1.25 0.13 -0.45
H14 1.85 -0.92 -2.49 2.50 -4.48 -4.75
H15 0.36 -1.96 -0.66 0.95 0.85 0.28
H16 2.02 -1.77 -0.05 -0.49 0.74 -0.49
H17 1.22 0.34 1.08 1.59 1.73 0.58
H18 -1.29 -1.39 1.06 1.75 1.84 0.40
H19 -0.19 0.99 2.90 0.57 -0.20 -0.99
H20 -1.09 -0.26 3.32 -1.38 -1.54 1.51

Bond to hydrogen, length, relaxed length, force on H away from its neighbour:
C1–H10 1.00 1.09 3.34
C1–H11 1.12 1.09 -1.24
C1–H12 1.30 1.09 -3.57
C2–H13 1.13 1.09 -0.92
C2–H14 0.95 1.09 6.92
C3–H15 1.15 1.09 -1.30
C3–H16 1.12 1.10 -0.94
C4–H17 1.03 1.09 2.38
C5–H18 1.19 1.09 -2.56
C6–H19 1.10 1.09 -0.17
C6–H20 1.03 1.08 2.33

**CSc1cc(Br)n[nH]1**

Energy above the relaxed shape: 2.35 eV

atom x y z Fx Fy Fz
C1 -0.60 -1.35 -1.85 0.07 0.06 0.04
S2 -1.52 -1.11 -0.32 -0.17 -0.08 0.05
C3 -0.44 -0.01 0.48 -0.49 0.29 1.07
C4 0.78 0.53 0.13 0.42 1.27 1.86
C5 1.12 1.34 1.23 -1.11 0.75 2.59
Br6 2.67 2.37 1.41 -0.19 -0.10 0.03
N7 -0.05 1.31 2.48 5.92 0.11 -6.33
N8 -0.73 0.48 1.71 -3.58 -1.33 1.48
H9 -1.19 -2.03 -2.45 -0.01 0.00 0.01
H10 0.37 -1.80 -1.64 0.00 -0.02 -0.02
H11 -0.48 -0.41 -2.38 -0.01 0.00 -0.03
H12 1.35 0.38 -0.77 0.10 0.09 0.05
H13 -1.54 0.30 2.26 -0.96 -1.02 -0.82

Bond to hydrogen, length, relaxed length, force on H away from its neighbour:
C1–H9 1.08 1.08 0.00
C1–H10 1.09 1.09 0.00
C1–H11 1.09 1.09 0.01
C4–H12 1.08 1.08 0.00
N8–H13 1.00 1.00 0.51

**NC(=O)CC(=O)O/N=C\c1ccccc1**

Energy above the relaxed shape: 11.69 eV

atom x y z Fx Fy Fz
N1 0.95 -2.78 4.09 4.05 -1.14 1.27
C2 2.10 -2.30 3.43 -12.21 3.82 -3.85
O3 3.18 -2.27 3.69 10.10 -1.86 4.02
C4 1.84 -1.30 2.23 -14.81 -37.88 -3.72
C5 0.35 -1.21 1.68 1.56 1.48 0.63
O6 -0.67 -1.53 2.15 -2.66 -2.65 2.99
O7 0.08 -0.50 0.58 2.80 1.06 -1.84
N8 1.33 0.03 0.01 -3.10 2.48 -3.59
C9 0.92 0.80 -1.07 5.82 -2.31 3.53
C10 -0.31 1.13 -1.72 2.81 0.85 -0.16
C11 0.06 2.03 -2.73 -9.71 -0.76 -1.26
C12 -1.19 2.46 -3.51 -0.44 -4.00 5.70
C13 -2.58 2.18 -3.34 13.52 -7.84 11.96
C14 -2.68 1.30 -2.04 4.43 1.48 -3.51
C15 -1.57 0.70 -1.34 -2.84 2.15 -0.74
H16 0.00 -2.80 3.72 0.60 0.03 -0.06
H17 1.36 -3.40 4.84 -1.87 0.56 -0.91
H18 2.00 -0.60 2.33 10.50 37.59 5.31
H19 2.12 -1.89 1.48 2.92 -1.29 -3.36
H20 1.94 1.25 -1.52 -2.62 -0.98 0.92
H21 0.98 2.29 -3.04 2.91 0.83 -0.77
H22 -1.19 2.99 -4.27 1.81 5.24 -6.96
H23 -3.29 2.52 -3.76 -9.17 4.40 -5.89
H24 -3.59 0.99 -1.85 -4.43 -1.41 1.54
H25 -1.72 0.17 -0.38 0.02 0.17 -1.23

Bond to hydrogen, length, relaxed length, force on H away from its neighbour:
N1–H16 1.02 1.00 -0.54
N1–H17 1.06 1.00 -1.70
C4–H18 0.72 1.09 39.34
C4–H19 0.99 1.10 4.12
C9–H20 1.20 1.08 -2.93
C11–H21 1.01 1.08 3.12
C12–H22 0.93 1.07 8.71
C13–H23 0.89 1.09 11.75
C14–H24 0.98 1.08 4.86
C15–H25 1.11 1.07 -1.15